Enthalpies of isomers, computed (gas phase, 298.15 K, ±1.2 kJ/mol)

**C17H28O7**

| isomer | ΔH relative to the lowest isomer listed (kJ/mol) |
| --- | --- |
| COC(=O)[C@H]1OCCC[C@@H]1O[C@]1(CCO)CCC[C@@H](C(=O)O)CC1 | 0.0 |
| COC(=O)[C@H]1OCCC[C@@H]1O[C@]1(CCO)CCC[C@H](C(=O)O)CC1 | 6.0 |
| COC(=O)[C@H]1OCCC[C@H]1O[C@]1(CCO)CCC[C@@H](C(=O)O)CC1 | 16.1 |
| COC(=O)[C@H]1OCCC[C@H]1O[C@@]1(CCO)CCC[C@H](C(=O)O)CC1 | 21.0 |

**C11H18OSi**

| isomer | ΔH relative to the lowest isomer listed (kJ/mol) |
| --- | --- |
| C#CC/C=C\OCC(=C)[Si](C)(C)C | 0.0 |
| C#CC/C=C/OCC(=C)[Si](C)(C)C | 0.4 |